## Computed bond lengths and angles (gas phase, atoms numbered as in the SMILES, hydrogens last)

### CNC[C@@](C)(SC)c1onnc1S

bond	length (Å)
C1-N2	1.459
N2-C3	1.453
C3-C4	1.534
C4-C5	1.533
C4-S6	1.845
S6-C7	1.806
C4-C8	1.494
C8:O9	1.347
O9:N10	1.411
N10:N11	1.256
N11:C12	1.383
C12-S13	1.744
C12:C8	1.365

angle	value (degrees)
C1-N2-C3	111.3
N2-C3-C4	114.3
C3-C4-C5	107.7
C3-C4-S6	110.9
C3-C4-C8	113.1
C5-C4-S6	105.6
C5-C4-C8	109.6
S6-C4-C8	109.7
C4-S6-C7	102.8
C4-C8-O9	115.8
C4-C8-C12	136.8
O9-C8-C12	107.4
C8-O9-N10	107.1
O9-N10-N11	108.3

### O=CCC(O)(O)CCO

bond	length (Å)
O1=C2	1.210
C2-C3	1.506
C3-C4	1.525
C4-O5	1.406
C4-O6	1.405
C4-C7	1.526
C7-C8	1.513
C8-O9	1.432

angle	value (degrees)
O1-C2-C3	124.6
C2-C3-C4	113.7
C3-C4-O5	111.0
C3-C4-O6	105.1
C3-C4-C7	111.2
O5-C4-O6	111.7
O5-C4-C7	106.4
O6-C4-C7	111.5
C4-C7-C8	113.0
C7-C8-O9	108.3

### CN[C@@]1(C(=O)OC)N[C@@H](C(F)(F)F)CC[C@@H]1F

bond	length (Å)
C1-N2	1.460
N2-C3	1.460
C3-C4	1.539
C4=O5	1.203
C4-O6	1.338
O6-C7	1.435
C3-N8	1.443
N8-C9	1.452
C9-C10	1.515
C10-F11	1.339
C10-F12	1.333
C10-F13	1.340
C9-C14	1.519
C14-C15	1.530
C15-C16	1.519
C16-F17	1.397
C16-C3	1.531

angle	value (degrees)
C1-N2-C3	113.7
N2-C3-C4	111.7
N2-C3-N8	111.0
N2-C3-C16	106.3
C4-C3-N8	106.8
C4-C3-C16	108.8
N8-C3-C16	112.3
C3-C4-O5	125.4
C3-C4-O6	110.6
O5-C4-O6	124.0
C4-O6-C7	114.4
C3-N8-C9	117.0
N8-C9-C10	107.8
N8-C9-C14	110.2

### CS(=O)(=O)[C@@H]1[C@@H]2[C@@H](CC(=O)O)[C@@H]21

bond	length (Å)
C1-S2	1.766
S2=O3	1.435
S2=O4	1.434
S2-C5	1.792
C5-C6	1.487
C6-C7	1.494
C7-C8	1.502
C8-C9	1.506
C9=O10	1.202
C9-O11	1.348
C7-C12	1.495
C12-C5	1.485
C12-C6	1.501

angle	value (degrees)
C1-S2-O3	108.4
C1-S2-O4	107.7
C1-S2-C5	103.2
O3-S2-O4	120.0
O3-S2-C5	106.5
O4-S2-C5	109.8
S2-C5-C6	122.8
S2-C5-C12	122.8
C6-C5-C12	60.7
C5-C6-C7	100.0
C5-C6-C12	59.6
C7-C6-C12	59.9
C6-C7-C8	117.1
C6-C7-C12	60.3

### CN(COC(=O)OC/C=N\O)c1nc(B(O)O)nc(C(=O)F)n1

bond	length (Å)
C1-N2	1.457
N2-C3	1.433
C3-O4	1.438
O4-C5	1.342
C5=O6	1.195
C5-O7	1.338
O7-C8	1.442
C8-C9	1.497
C9=N10	1.277
N10-O11	1.397
N2-C12	1.353
C12:N13	1.343
N13:C14	1.335
C14-B15	1.594
B15-O16	1.349
B15-O17	1.347
C14:N18	1.341
N18:C19	1.331
C19-C20	1.508
C20=O21	1.181
C20-F22	1.333
C19:N23	1.316
N23:C12	1.348

angle	value (degrees)
C1-N2-C3	117.2
C1-N2-C12	119.6
C3-N2-C12	122.0
N2-C3-O4	110.3
C3-O4-C5	118.6
O4-C5-O6	122.5
O4-C5-O7	111.4
O6-C5-O7	126.1
C5-O7-C8	115.6
O7-C8-C9	108.5
C8-C9-N10	126.6
C9-N10-O11	112.2
N2-C12-N13	117.4
N2-C12-N23	118.4